Conformers, calculated (isolated molecules, atoms numbered as in the SMILES, hydrogens last, ±0.1 kcal/mol)

**CCCOC(=O)[C@@H](N)C(C)=O**

conformer	shape	energy above the lowest (kcal/mol)
1	C1-C2-C3-O4 -57°; C2-C3-O4-C5 -80°; C3-O4-C5-O6 -4°; O4-C5-C7-N8 -178°; C5-C7-N8-H20 85°	0.00
2	C1-C2-C3-O4 -178°; C2-C3-O4-C5 -83°; C3-O4-C5-O6 -3°; O4-C5-C7-N8 152°; C5-C7-N8-H20 26°; hydrogen bond N8-H···O6 2.24 Å; hydrogen bond N8-H···O11 2.20 Å	0.18
3	C1-C2-C3-O4 -180°; C2-C3-O4-C5 -177°; C3-O4-C5-O6 0°; O4-C5-C7-N8 -177°; C5-C7-N8-H20 89°	0.33
4	C1-C2-C3-O4 64°; C2-C3-O4-C5 -102°; C3-O4-C5-O6 -4°; O4-C5-C7-N8 -176°; C5-C7-N8-H20 83°	0.34
5	C1-C2-C3-O4 -60°; C2-C3-O4-C5 -81°; C3-O4-C5-O6 -6°; O4-C5-C7-N8 167°; C5-C7-N8-H20 41°	0.39

**CCCOC(=O)[C@@H](N)C(F)(F)F**

conformer	shape	energy above the lowest (kcal/mol)
1	C1-C2-C3-O4 63°; C2-C3-O4-C5 -177°; C3-O4-C5-O6 -2°; O4-C5-C7-N8 149°; C5-C7-N8-H21 47°	0.00
2	C1-C2-C3-O4 -177°; C2-C3-O4-C5 -83°; C3-O4-C5-O6 -4°; O4-C5-C7-N8 146°; C5-C7-N8-H21 168°	0.16
3	C1-C2-C3-O4 66°; C2-C3-O4-C5 -102°; C3-O4-C5-O6 -3°; O4-C5-C7-N8 151°; C5-C7-N8-H21 167°	0.29
4	C1-C2-C3-O4 177°; C2-C3-O4-C5 84°; C3-O4-C5-O6 -1°; O4-C5-C7-N8 148°; C5-C7-N8-H21 169°	0.31
5	C1-C2-C3-O4 65°; C2-C3-O4-C5 -177°; C3-O4-C5-O6 0°; O4-C5-C7-N8 -38°; C5-C7-N8-H21 180°	1.20

**CCCOC(=O)[C@@H](N)C=O**

conformer	shape	energy above the lowest (kcal/mol)
1	C1-C2-C3-O4 63°; C2-C3-O4-C5 179°; C3-O4-C5-O6 -1°; O4-C5-C7-N8 172°; C5-C7-N8-H19 3°; hydrogen bond N8-H···O6 2.24 Å; hydrogen bond N8-H···O10 2.20 Å	0.00
2	C1-C2-C3-O4 -64°; C2-C3-O4-C5 179°; C3-O4-C5-O6 -1°; O4-C5-C7-N8 173°; C5-C7-N8-H19 121°; hydrogen bond N8-H···O10 2.20 Å; hydrogen bond N8-H···O6 2.24 Å	0.04
3	C1-C2-C3-O4 -178°; C2-C3-O4-C5 -82°; C3-O4-C5-O6 -2°; O4-C5-C7-N8 172°; C5-C7-N8-H19 3°; hydrogen bond N8-H···O6 2.24 Å; hydrogen bond N8-H···O10 2.20 Å	0.05
4	C1-C2-C3-O4 -179°; C2-C3-O4-C5 179°; C3-O4-C5-O6 0°; O4-C5-C7-N8 172°; C5-C7-N8-H19 4°; hydrogen bond N8-H···O6 2.24 Å; hydrogen bond N8-H···O10 2.20 Å	0.14
5	C1-C2-C3-O4 60°; C2-C3-O4-C5 84°; C3-O4-C5-O6 2°; O4-C5-C7-N8 173°; C5-C7-N8-H19 123°; hydrogen bond N8-H···O10 2.21 Å; hydrogen bond N8-H···O6 2.23 Å	0.18